Enthalpies of isomers, computed (gas phase, 298.15 K):

**C5H7FO4 (±0.009 eV)**

isomer,enthalpy above the lowest of these (eV)
O=C(OO)[C@@H]1C[C@H](F)CO1,0.002
O=C(OO)[C@@H]1C[C@@H](F)CO1,0.000

**C14H26N2O4S (±0.04 eV)**

isomer,enthalpy above the lowest of these (eV)
O=S(=O)(N[C@@H]1CCCC[C@@H]2COCN[C@H]21)C1CCOCC1,0.940
N[C@@H]1C[C@@H](/C=C/[C@H]2CCCOC2)C[C@@H]([C@H](O)S(N)(=O)=O)C1,0.859
CCO[C@@](CO)(NC(C)=O)[C@@H]1[C@H](S)[C@@H](C=O)CN(C)[C@@H]1C,0.768
COC(=O)[C@@H]1CCCC[C@@H](NS(=O)(=O)[C@H]2CCCCN2)C1,0.000

**C7H13NO3 (±0.02 eV)**

isomer,enthalpy above the lowest of these (eV)
CC(C)(C)/C=C/OC[N+](=O)[O-],3.046
COC(=O)CO/C=C\N(C)C,1.112
CC(=O)O/C=C\OCN(C)C,0.822
CC(=O)OCO/C=C/N(C)C,0.712
COC/C=C/OCNC(C)=O,0.658
CC(=O)N/C=C\OCCCO,0.171
CC(=O)NCO/C=C\CCO,0.143
NCCC(=O)C(=O)CCCO,0.000

**C14H26N2S (±0.012 eV)**

isomer,enthalpy above the lowest of these (eV)
CN(C)[C@@]1(N)CC[C@@H]2CC[C@H]3[C@H](S)CCC[C@]231,1.048
CN(C)[C@@]1(N)CC[C@@H]2CC[C@@H]3[C@@H](S)CCC[C@]231,0.088
CN(C)[C@@]1(N)CC[C@@H]2CC[C@@H]3[C@@H](S)CCC[C@@]231,0.011
CN(C)[C@@]1(N)CC[C@@H]2CC[C@@H]3[C@H](S)CCC[C@]231,0.000